## Reaction enthalpies from bond strengths (computed, gas phase, 298.15 K, bond dissociation enthalpies in kcal/mol, ±0.5 kcal/mol)

C#CC(C)CCC1CC1 + BrBr (bromine) -> BrCC1CC1 + C#CC(C)CBr; broken C-C in C#CC(C)CCC1CC1 88.2, Br-Br in BrBr (bromine) 46.0; formed C-Br in BrCC1CC1 68.8, C-Br in C#CC(C)CBr 71.9; ΔH 134.2 - 140.7 = -6.5 kcal/mol